# Calculated isomers (gas phase, 298.15 K)

## C13H21BrOS (±1.1 kJ/mol)

isomer: ΔH relative to the lowest isomer listed (kJ/mol)
- CC(C)[C@@]1(OCC2(Br)CCC2)[C@@H]2CCS[C@@H]21: 0.0
- CC(C)[C@]1(OCC2(Br)CCC2)[C@@H]2CCS[C@@H]21: 6.7

## C6H9NO4 (±0.9 kJ/mol)

- CC(=O)OC/C=N/CC(=O)O: 0.0
- CC(=O)OC/C=N\CC(=O)O: 8.6

## C11H16N2 (±2 kJ/mol)

- CC(C)[N@@]1C[C@@H]1c1ccc(N)cc1: 0.0
- CN(C)[C@@H]1C[C@H]1c1ccc(N)cc1: 26.5
- CN(C)[N@@]1C[C@@H]1Cc1ccccc1: 131.2

## C9H9BrO2 (±0.9 kJ/mol)

- C=C(CO/C=C\Br)c1ccco1: 0.0
- C=C(CO/C=C/Br)c1ccco1: 4.2